## Isomers (calculated, gas phase, 298.15 K)

### C10H10ClNO2 (±1 kJ/mol)

isomer	ΔH relative to the lowest isomer listed (kJ/mol)
Nc1ccc(CC(=O)/C=C(/O)Cl)cc1	50.1
Nc1ccc(CC(=O)/C=C(\O)Cl)cc1	0.0

### C9H14N4O2Si (±3 kJ/mol)

isomer	ΔH relative to the lowest isomer listed (kJ/mol)
C#Cc1nc(NO)c(NO)nc1[Si](C)(C)C	446.8
C[Si](C)(C)NC(=O)c1cc(/C=N/O)ncn1	0.0

### C6H11O2P (±1.7 kJ/mol)

isomer	ΔH relative to the lowest isomer listed (kJ/mol)
C=C(C)[P@@H]COC(C)=O	59.5
CP(C)CC(=O)[C@@H]1CO1	127.4
COCC(=C=O)P(C)C	128.0
CCC(=O)C(=O)P(C)C	36.7
CP(C)/C=C(\O)CC=O	64.1
CP(C)/C=C/CC(=O)O	0.0